# Tautomers, calculated (isolated molecules, 298.15 K, ±0.5 kcal/mol)

tautomer A: tautomer B; ΔH (A to B) (kcal/mol); ΔG (A to B) (kcal/mol); B at equilibrium (%)
- CC(O)=CN=C(O)CN(C)C: CC(=O)CNC(=O)CN(C)C; -21.9; -22.1; >99
- CC(O)=CNC(=O)CN(C)C: CC(=O)CNC(=O)CN(C)C; -9.0; -8.7; >99
- C=C(O)CN=C(O)CN(C)C: CC(=O)CNC(=O)CN(C)C; -23.8; -24.6; >99
- C=C(O)CNC(=O)CN(C)C: CC(=O)CNC(=O)CN(C)C; -9.3; -10.5; >99
- C=C(O)OCN=C(C[Si](C)(C)C)OC: COC(C[Si](C)(C)C)=NCOC(C)=O; -25.8; -26.6; >99
- CCNC(S)=NF: CCNC(=S)NF; -4.1; -3.7; >99
- CCN=C(S)NF: CCNC(=S)NF; -13.3; -12.7; >99
- CC(C)(C)c1cc(S(C)(=O)=O)[nH]n1: CC(C)(C)c1cc(S(C)(=O)=O)n[nH]1; 0.3; 0.3; 38
- CS(=O)(=O)CCCCC=[N+]([O-])O: CS(=O)(=O)CCCCC[N+](=O)[O-]; -11.9; -11.7; >99
- COC(=O)C=C(O)C=Cc1ccncc1: COC(=O)CC(=O)C=Cc1ccncc1; 4.4; 3.6; <1
- OCC(CO)N=C(O)c1ccccc1: O=C(NC(CO)CO)c1ccccc1; -11.1; -10.5; >99
- ONc1c[nH]c2nccc-2c1: ONc1cnc2[nH]ccc2c1; -13.8; -14.1; >99
- CC(C)(C)CCCC=C(O)O: CC(C)(C)CCCCC(=O)O; -26.1; -25.8; >99
- CS(=O)(=O)CS(=O)(=O)NCC(=N)O: CS(=O)(=O)CS(=O)(=O)NCC(N)=O; -13.8; -14.2; >99
- CS(=O)(=O)CS(=O)(=O)NC=C(N)O: CS(=O)(=O)CS(=O)(=O)NCC(N)=O; -18.4; -18.6; >99